Computed geometry and vibrations of F/C=C/C=N/c1cccs1, C7H6FNS (gas phase, Å, at the energy minimum)

Harmonic vibrations (cm^-1): 43, 80, 88, 168, 224, 314, 322, 366, 436, 523, 554, 583, 651, 701, 702, 761, 844, 852, 870, 918, 943, 970, 1052, 1101, 1156, 1183, 1205, 1248, 1265, 1336, 1375, 1412, 1473, 1574, 1649, 1703, 3033, 3210, 3214, 3221, 3235, 3254
Zero-point energy: 71.2 kcal/mol
Entropy at 298.15 K (vibrations below 60 cm^-1 counted as 60): 404.1 J/(mol K)
Rotational constants (GHz): 4.556, 0.431, 0.394

16
F/C=C/C=N/c1cccs1 C7H6FNS
F -3.8101 -1.7534 2.6975
C -3.0129 -0.9194 2.0279
C -1.8834 -1.3371 1.4586
C -1.0425 -0.4103 0.7361
N 0.0420 -0.8093 0.1805
C 0.8377 0.0847 -0.5141
C 2.0037 -0.2644 -1.1434
C 2.6346 0.8287 -1.7919
C 1.9399 1.9939 -1.6466
S 0.5104 1.7862 -0.7214
H -3.3874 0.0940 2.0083
H -1.5771 -2.3711 1.5225
H -1.3746 0.6317 0.6865
H 2.3720 -1.2779 -1.1270
H 3.5597 0.7556 -2.3413
H 2.1881 2.9681 -2.0320